## Calculated proton affinities of O=C(O)c1cccc2cc(O)[nH]c12 (isolated molecules, 298.15 K, from a machine-learned potential, ±2 kJ/mol)

ion formed: atom | proton affinity (kJ/mol)
- OC(=[OH+])c1cccc2cc(O)[nH]c12: O | 845.9
- O=C(O)c1cccc2cc([OH2+])[nH]c12: O | 712.9